## Computed conformers (gas phase, atoms numbered as in the SMILES, hydrogens last, ±0.4 kJ/mol)

### NC(=O)c1ccc(-c2ccc([N+](=O)[O-])cc2)o1

| conformer | shape | ΔE (kJ/mol) |
| --- | --- | --- |
| 1 | H18-N1-C2-O3 0°; N1-C2-C4-C5 180°; C6-C7-C8-C9 -180°; C10-C11-N12-O13 0° | 0.0 |
| 2 | H18-N1-C2-O3 -158°; N1-C2-C4-C5 14°; C6-C7-C8-C9 -179°; C10-C11-N12-O13 180° | 11.0 |

### C[S@](=O)[C@@H]1CC[C@H](c2ccc(N)cc2)C1

| conformer | shape | ΔE (kJ/mol) |
| --- | --- | --- |
| 1 | C1-S2-C4-C5 -176°; C6-C7-C8-C9 -59°; C10-C11-N12-H27 156° | 0.0 |
| 2 | C1-S2-C4-C5 -178°; C6-C7-C8-C9 -58°; C10-C11-N12-H27 156° | 0.2 |
| 3 | C1-S2-C4-C5 179°; C6-C7-C8-C9 -177°; C10-C11-N12-H27 157° | 7.1 |
| 4 | C1-S2-C4-C5 -70°; C6-C7-C8-C9 -62°; C10-C11-N12-H27 -157° | 7.4 |
| 5 | C1-S2-C4-C5 177°; C6-C7-C8-C9 -59°; C10-C11-N12-H27 -155° | 9.3 |

### CC(C)[C@]1([Si](C)(C)C)CC[C@H](Br)N1

| conformer | shape | ΔE (kJ/mol) |
| --- | --- | --- |
| 1 | C1-C2-C4-Si5 -54°; C2-C4-Si5-C6 -170° | 0.0 |
| 2 | C1-C2-C4-Si5 -175°; C2-C4-Si5-C6 -162° | 9.5 |
| 3 | C1-C2-C4-Si5 -60°; C2-C4-Si5-C6 -54° | 23.2 |
| 4 | C1-C2-C4-Si5 48°; C2-C4-Si5-C6 169° | 23.4 |
| 5 | C1-C2-C4-Si5 -71°; C2-C4-Si5-C6 -73° | 29.7 |

### CC(C)[C@]1([Si](C)(C)C)CC[C@@H](Br)N1

| conformer | shape | ΔE (kJ/mol) |
| --- | --- | --- |
| 1 | C1-C2-C4-Si5 55°; C2-C4-Si5-C6 159° | 0.0 |
| 2 | C1-C2-C4-Si5 -172°; C2-C4-Si5-C6 -48° | 13.6 |
| 3 | C1-C2-C4-Si5 -173°; C2-C4-Si5-C6 78° | 17.0 |

### CSc1cnn(Cc2c[nH]nn2)c1/C=N\O

| conformer | shape | ΔE (kJ/mol) |
| --- | --- | --- |
| 1 | C1-S2-C3-C4 103°; N5-N6-C7-C8 -72°; N6-C7-C8-C9 47°; N6-C13-C14-N15 -50°; C14-N15-O16-H26 173° | 0.0 |
| 2 | C1-S2-C3-C4 -101°; N5-N6-C7-C8 -71°; N6-C7-C8-C9 52°; N6-C13-C14-N15 53°; C14-N15-O16-H26 178° | 3.7 |
| 3 | C1-S2-C3-C4 98°; N5-N6-C7-C8 72°; N6-C7-C8-C9 -61°; N6-C13-C14-N15 -53°; C14-N15-O16-H26 -178° | 3.8 |

### C#Cn1cc(NNCC[C@H]2CCC[C@H](P(C)C)C2)c(C(F)F)n1

| conformer | shape | ΔE (kJ/mol) |
| --- | --- | --- |
| 1 | C4-C5-N6-N7 -128°; C5-N6-N7-C8 44°; N6-N7-C8-C9 63°; N7-C8-C9-C10 50°; C8-C9-C10-C11 58°; C9 on C10 equatorial; P15 on C14 axial | 0.0 |
| 2 | C4-C5-N6-N7 -36°; C5-N6-N7-C8 -113°; N6-N7-C8-C9 71°; N7-C8-C9-C10 62°; C8-C9-C10-C11 51° | 6.3 |
| 3 | C4-C5-N6-N7 -24°; C5-N6-N7-C8 -92°; N6-N7-C8-C9 -177°; N7-C8-C9-C10 179°; C8-C9-C10-C11 165° | 9.7 |
| 4 | C4-C5-N6-N7 144°; C5-N6-N7-C8 -93°; N6-N7-C8-C9 74°; N7-C8-C9-C10 -178°; C8-C9-C10-C11 172°; C9 on C10 equatorial; P15 on C14 axial | 10.0 |
| 5 | C4-C5-N6-N7 19°; C5-N6-N7-C8 -147°; N6-N7-C8-C9 73°; N7-C8-C9-C10 -177°; C8-C9-C10-C11 178° | 16.3 |